## Conformers of CC(=O)N[C@@H]1OCCC[C@H]1Oc1cc2cncnc2cn1, computed (gas phase, atoms numbered as in the SMILES, hydrogens last, machine-learned potential, ±0.1 kcal/mol)

{"conformer": "1", "shape": "C1-C2-N4-C5 -170°; C2-N4-C5-O6 -120°; C9-C10-O11-C12 -156°; C10-O11-C12-C13 -163°; N4 on C5 equatorial; O11 on C10 equatorial", "energy_above_the_lowest_kcal_per_mol": 0.00}
{"conformer": "2", "shape": "C1-C2-N4-C5 172°; C2-N4-C5-O6 -101°; C9-C10-O11-C12 -84°; C10-O11-C12-C13 -179°; N4 on C5 equatorial; O11 on C10 equatorial", "energy_above_the_lowest_kcal_per_mol": 1.21}
{"conformer": "3", "shape": "C1-C2-N4-C5 -9°; C2-N4-C5-O6 -76°; C9-C10-O11-C12 -144°; C10-O11-C12-C13 177°; N4 on C5 equatorial; O11 on C10 equatorial", "energy_above_the_lowest_kcal_per_mol": 1.24}
{"conformer": "4", "shape": "C1-C2-N4-C5 -176°; C2-N4-C5-O6 73°; C9-C10-O11-C12 -86°; C10-O11-C12-C13 -175°; N4 on C5 equatorial; O11 on C10 equatorial", "energy_above_the_lowest_kcal_per_mol": 3.87}